**Tautomeric equilibria (calculated, gas phase, 298.15 K, ±0.5 kcal/mol)**

tautomer A: tautomer B, ΔH (A to B) (kcal/mol), ΔG (A to B) (kcal/mol)
- [O-][N+](O)=C1C=CC(=S)N=C1: O=[N+]([O-])c1ccc(S)nc1, -25.0, -25.0
- O=[N+]([O-])c1ccc(=S)[nH]c1: O=[N+]([O-])c1ccc(S)nc1, -1.8, -2.2
- O=[N+]([O-])C1C=CC(=S)N=C1: O=[N+]([O-])c1ccc(S)nc1, -31.1, -30.9
- C=CC(O)=CC: C=CC(=O)CC, -8.5, -8.3
- COC(O)=CC(=O)OCNC(C)=O: COC(=O)CC(=O)OCNC(C)=O, -9.6, -9.9
- COC(=O)C=C(O)OCNC(C)=O: COC(=O)CC(=O)OCNC(C)=O, -11.8, -12.3
- COC(=O)CC(=O)OCN=C(C)O: COC(=O)CC(=O)OCNC(C)=O, -15.2, -15.1
- C=C(O)NCOC(=O)C=C(O)OC: COC(=O)CC(=O)OCNC(C)=O, -35.1, -36.0